## Heats of reaction, calculated (isolated molecules, 298.15 K, ±3 kJ/mol)

reaction	type	reaction enthalpy (kJ/mol)	ΔG (kJ/mol)	log10 K
CC(C)CC(=O)OCN(C)C + O → CC(C)CC(=O)O + CN(C)CO	hydrolysis of the C(=O)-O bond	19	11	-1.9
CC(C)CC(=O)OCN(C)C + ClCl → CC(CCl)CC(=O)OCN(C)C + Cl	chlorination of a saturated carbon	-121	-119	20.9